## Bond strengths, calculated (isolated molecules, 298.15 K, some bonds left out, ±0.02 eV)

### CN(C)c1cscc1C(N)=O

bond: radicals formed | bond dissociation enthalpy (eV)
C-N: methyl radical, [CH3] + C[N]c1cscc1C(N)=O | 2.852
C-N: C[N]C + NC(=O)c1[c]csc1 | 4.233
C-C: CN(C)c1[c]csc1 + N[C]=O | 4.526
C-N: CN(C)c1cscc1[C]=O + amino radical, [NH2] | 4.357
C-H: [CH2]N(C)c1cscc1C(N)=O + hydrogen atom, [H] | 4.110
C-H: CN(C)c1[c]scc1C(N)=O + hydrogen atom, [H] | 5.094
C-H: CN(C)c1cs[c]c1C(N)=O + hydrogen atom, [H] | 5.180
N-H: CN(C)c1cscc1C([NH])=O + hydrogen atom, [H] | 4.959

### CN=C(C)COC

C-N: methyl radical, [CH3] + COCC(C)=[N] | 3.125
C-C: CN=[C]COC + methyl radical, [CH3] | 3.823
C-C: C[C]=NC + [CH2]OC | 3.573
C-O: [CH2]C(C)=NC + methoxy radical, C[O] | 3.211
C-O: CN=C(C)C[O] + methyl radical, [CH3] | 3.611
C-H: [CH2]N=C(C)COC + hydrogen atom, [H] | 3.842
C-H: [CH2]C(COC)=NC + hydrogen atom, [H] | 3.977
C-H: CN=C(C)[CH]OC + hydrogen atom, [H] | 3.623
C-H: [CH2]OCC(C)=NC + hydrogen atom, [H] | 4.191

### O=P(O)(O)OCCCCc1ccccc1

O-P: O=[P](O)OCCCCc1ccccc1 + hydroxyl radical, [OH] | 5.382
O-P: O=[P](O)O + [O]CCCCc1ccccc1 | 4.957
C-O: [O]P(=O)(O)O + [CH2]CCCc1ccccc1 | 4.123
C-C: [CH2]OP(=O)(O)O + [CH2]CCc1ccccc1 | 4.004
C-C: [CH2]COP(=O)(O)O + [CH2]Cc1ccccc1 | 4.011
C-C: [CH2]CCOP(=O)(O)O + benzyl radical, [CH2]c1ccccc1 | 3.426
C-C: [CH2]CCCOP(=O)(O)O + phenyl radical, [c]1ccccc1 | 4.516
O-H: [O]P(=O)(O)OCCCCc1ccccc1 + hydrogen atom, [H] | 4.962
C-H: O=P(O)(O)O[CH]CCCc1ccccc1 + hydrogen atom, [H] | 4.238
C-H: O=P(O)(O)OC[CH]CCc1ccccc1 + hydrogen atom, [H] | 4.259
C-H: O=P(O)(O)OCC[CH]Cc1ccccc1 + hydrogen atom, [H] | 4.238
C-H: O=P(O)(O)OCCC[CH]c1ccccc1 + hydrogen atom, [H] | 3.789
C-H: O=P(O)(O)OCCCCc1[c]cccc1 + hydrogen atom, [H] | 4.854
C-H: O=P(O)(O)OCCCCc1c[c]ccc1 + hydrogen atom, [H] | 4.878
C-H: O=P(O)(O)OCCCCc1cc[c]cc1 + hydrogen atom, [H] | 4.900

### O=C(O)c1cc(CO)no1

C-O: O=[C]c1cc(CO)no1 + hydroxyl radical, [OH] | 4.744
C-C: O=[C]O + OCc1c[c]on1 | 4.686
C-C: O=C(O)c1c[c]no1 + [CH2]O | 4.562
C-O: [CH2]c1cc(C(=O)O)on1 + hydroxyl radical, [OH] | 3.631
O-H: [O]C(=O)c1cc(CO)no1 + hydrogen atom, [H] | 4.826
C-H: O=C(O)c1[c]c(CO)no1 + hydrogen atom, [H] | 5.315
C-H: O=C(O)c1cc([CH]O)no1 + hydrogen atom, [H] | 3.589
O-H: [O]Cc1cc(C(=O)O)on1 + hydrogen atom, [H] | 4.598

### CC(C)(C)C1CCC(CN)CC1[N+](=O)[O-]

C-C: methyl radical, [CH3] + C[C](C)C1CCC(CN)CC1[N+](=O)[O-] | 3.585
C-C: CC(C)(C)C1CC[CH]CC1[N+](=O)[O-] + [CH2]N | 3.563
C-N: [CH2]C1CCC(C(C)(C)C)C([N+](=O)[O-])C1 + amino radical, [NH2] | 3.730
C-H: [CH2]C(C)(C)C1CCC(CN)CC1[N+](=O)[O-] + hydrogen atom, [H] | 4.421
C-H: CC(C)(C)[C]1CCC(CN)CC1[N+](=O)[O-] + hydrogen atom, [H] | 4.123
C-H: CC(C)(C)C1[CH]CC(CN)CC1[N+](=O)[O-] + hydrogen atom, [H] | 4.262
C-H: CC(C)(C)C1C[CH]C(CN)CC1[N+](=O)[O-] + hydrogen atom, [H] | 4.313
C-H: CC(C)(C)C1CC[C](CN)CC1[N+](=O)[O-] + hydrogen atom, [H] | 4.244
C-H: CC(C)(C)C1CCC([CH]N)CC1[N+](=O)[O-] + hydrogen atom, [H] | 4.020
N-H: CC(C)(C)C1CCC(C[NH])CC1[N+](=O)[O-] + hydrogen atom, [H] | 4.308
C-H: CC(C)(C)C1CCC(CN)[CH]C1[N+](=O)[O-] + hydrogen atom, [H] | 4.333
C-H: CC(C)(C)C1CCC(CN)C[C]1[N+](=O)[O-] + hydrogen atom, [H] | 4.380
C-N: CC(C)(C)C1[CH]CC(CN)CC1 + O=[N+][O-] | 2.658

### COC(=O)COC(=O)OC

C-O: methyl radical, [CH3] + COC(=O)OCC([O])=O | 3.898
C-O: methoxy radical, C[O] + COC(=O)OC[C]=O | 4.360
C-C: CO[C]=O + [CH2]OC(=O)OC | 3.949
C-O: [CH2]C(=O)OC + COC([O])=O | 3.610
C-O: COC(=O)C[O] + CO[C]=O | 4.505
C-O: COC(=O)CO[C]=O + methoxy radical, C[O] | 4.501
C-O: COC(=O)COC([O])=O + methyl radical, [CH3] | 3.866
C-H: COC(=O)[CH]OC(=O)OC + hydrogen atom, [H] | 4.066
C-H: [CH2]OC(=O)OCC(=O)OC + hydrogen atom, [H] | 4.343

### CC(=O)C1C(F)(F)NC2SCCC21[N+](=O)[O-]

C-C: methyl radical, [CH3] + O=[C]C1C(F)(F)NC2SCCC21[N+](=O)[O-] | 3.819
C-C: acetyl radical, C[C]=O + O=[N+]([O-])C12[CH]C(F)(F)NC1SCC2 | 3.565
C-F: CC(=O)C1[C](F)NC2SCCC21[N+](=O)[O-] + fluorine atom, [F] | 5.152
C-H: [CH2]C(=O)C1C(F)(F)NC2SCCC21[N+](=O)[O-] + hydrogen atom, [H] | 4.173
C-H: CC(=O)[C]1C(F)(F)NC2SCCC12[N+](=O)[O-] + hydrogen atom, [H] | 4.018
N-H: CC(=O)C1C(F)(F)[N]C2SCCC21[N+](=O)[O-] + hydrogen atom, [H] | 4.450
C-H: CC(=O)C1C(F)(F)N[C]2SCCC21[N+](=O)[O-] + hydrogen atom, [H] | 3.956
C-H: CC(=O)C1C(F)(F)NC2S[CH]CC21[N+](=O)[O-] + hydrogen atom, [H] | 4.048
C-H: CC(=O)C1C(F)(F)NC2SC[CH]C21[N+](=O)[O-] + hydrogen atom, [H] | 4.250

### Oc1cscc1-c1ccccc1

C-O: hydroxyl radical, [OH] + [c]1cscc1-c1ccccc1 | 4.820
C-C: Oc1[c]csc1 + phenyl radical, [c]1ccccc1 | 5.283
O-H: [O]c1cscc1-c1ccccc1 + hydrogen atom, [H] | 3.569
C-H: Oc1[c]scc1-c1ccccc1 + hydrogen atom, [H] | 5.186
C-H: Oc1cs[c]c1-c1ccccc1 + hydrogen atom, [H] | 5.109
C-H: Oc1cscc1-c1[c]cccc1 + hydrogen atom, [H] | 4.817
C-H: Oc1cscc1-c1c[c]ccc1 + hydrogen atom, [H] | 4.888
C-H: Oc1cscc1-c1cc[c]cc1 + hydrogen atom, [H] | 4.902